**Enthalpies of isomers (calculated, isolated molecules, 298.15 K, from a machine-learned potential, ±0.9 kJ/mol)**

C8H11ClO3:

{"isomer": "COC(=O)[C@@H]1CCC(=O)[C@@H](Cl)C1", "delta_h_relative_to_the_lowest_isomer_listed_kj_per_mol": 0}
{"isomer": "COC(=O)[C@@H]1CCC(=O)[C@H](Cl)C1", "delta_h_relative_to_the_lowest_isomer_listed_kj_per_mol": 2}

C9H12ClNO:

{"isomer": "CC(=O)N/C=C/C=C/C=C/CCl", "delta_h_relative_to_the_lowest_isomer_listed_kj_per_mol": 0}
{"isomer": "CC(=O)N/C=C/C=C/C=C\\CCl", "delta_h_relative_to_the_lowest_isomer_listed_kj_per_mol": 6}
{"isomer": "CC(=O)N/C=C/C=C\\C=C\\CCl", "delta_h_relative_to_the_lowest_isomer_listed_kj_per_mol": 6}
{"isomer": "CC(=O)N/C=C/C=C\\C=C/CCl", "delta_h_relative_to_the_lowest_isomer_listed_kj_per_mol": 13}

C7H12O4S:

{"isomer": "C[S@@](=O)C[C@@H](CC=O)CC(=O)O", "delta_h_relative_to_the_lowest_isomer_listed_kj_per_mol": 0}
{"isomer": "C[S@@](=O)C[C@H](CC=O)CC(=O)O", "delta_h_relative_to_the_lowest_isomer_listed_kj_per_mol": 2}